Conformers (computed, gas phase, atoms numbered as in the SMILES, hydrogens last, from a machine-learned potential, ±0.1 kcal/mol)

**CC[P@](C)[C@]12CCC[C@H](S(C)(=O)=O)[C@@H]1C[C@@H](O)N2**

conformer: shape, ΔE (kcal/mol)
1: C1-C2-P3-C4 -83°; C2-P3-C5-C6 -73°; C8-C9-S10-C11 50°; C15-C16-O17-H41 141°, 0.00
2: C1-C2-P3-C4 172°; C2-P3-C5-C6 -90°; C8-C9-S10-C11 73°; C15-C16-O17-H41 138°; P3 on C5 axial; N18 on C5 equatorial; S10 on C9 axial; C15 on C14 equatorial, 0.66
3: C1-C2-P3-C4 -134°; C2-P3-C5-C6 -68°; C8-C9-S10-C11 49°; C15-C16-O17-H41 142°, 1.17
4: C1-C2-P3-C4 58°; C2-P3-C5-C6 -57°; C8-C9-S10-C11 -26°; C15-C16-O17-H41 -72°; P3 on C5 axial; N18 on C5 equatorial; S10 on C9 axial; C15 on C14 equatorial, 1.85
5: C1-C2-P3-C4 -82°; C2-P3-C5-C6 34°; C8-C9-S10-C11 110°; C15-C16-O17-H41 100°; P3 on C5 axial; N18 on C5 equatorial; S10 on C9 axial; C15 on C14 equatorial, 1.92

**CC[P@](C)[C@]12CCC[C@@H](S(C)(=O)=O)[C@H]1C[C@@H](O)N2**

1: C1-C2-P3-C4 172°; C2-P3-C5-C6 -90°; C8-C9-S10-C11 49°; C15-C16-O17-H41 165°; P3 on C5 axial; N18 on C5 equatorial; S10 on C9 equatorial; C15 on C14 axial, 0.00
2: C1-C2-P3-C4 -79°; C2-P3-C5-C6 -75°; C8-C9-S10-C11 48°; C15-C16-O17-H41 85°; P3 on C5 axial; N18 on C5 equatorial; S10 on C9 equatorial; C15 on C14 axial, 0.31
3: C1-C2-P3-C4 -71°; C2-P3-C5-C6 -62°; C8-C9-S10-C11 -174°; C15-C16-O17-H41 68°, 0.62
4: C1-C2-P3-C4 173°; C2-P3-C5-C6 -89°; C8-C9-S10-C11 -179°; C15-C16-O17-H41 166°; P3 on C5 axial; N18 on C5 equatorial; S10 on C9 equatorial; C15 on C14 axial, 0.77
5: C1-C2-P3-C4 -73°; C2-P3-C5-C6 -64°; C8-C9-S10-C11 52°; C15-C16-O17-H41 73°, 1.67

**CC[P@](C)[C@@]12CCC[C@H](S(C)(=O)=O)[C@H]1C[C@H](O)N2**

1: C1-C2-P3-C4 -66°; C2-P3-C5-C6 159°; C8-C9-S10-C11 -71°; C15-C16-O17-H41 -139°; P3 on C5 axial; N18 on C5 equatorial; S10 on C9 equatorial; C15 on C14 equatorial, 0.00
2: C1-C2-P3-C4 -154°; C2-P3-C5-C6 172°; C8-C9-S10-C11 -70°; C15-C16-O17-H41 -146°; P3 on C5 axial; N18 on C5 equatorial; S10 on C9 equatorial; C15 on C14 equatorial, 0.21
3: C1-C2-P3-C4 -63°; C2-P3-C5-C6 172°; C8-C9-S10-C11 56°; C15-C16-O17-H41 73°; P3 on C5 axial; N18 on C5 equatorial; S10 on C9 equatorial; C15 on C14 equatorial, 1.19
4: C1-C2-P3-C4 -72°; C2-P3-C5-C6 152°; C8-C9-S10-C11 56°; C15-C16-O17-H41 69°; P3 on C5 axial; N18 on C5 equatorial; S10 on C9 equatorial; C15 on C14 equatorial, 2.22
5: C1-C2-P3-C4 -72°; C2-P3-C5-C6 152°; C8-C9-S10-C11 162°; C15-C16-O17-H41 165°; P3 on C5 axial; N18 on C5 equatorial; S10 on C9 equatorial; C15 on C14 equatorial, 2.43